**Conformers (computed, gas phase, atoms numbered as in the SMILES, hydrogens last, machine-learned potential, ±0.1 kcal/mol)**

O=S(=O)(Nc1cnsn1)[C@@H]1CC[C@H]2CCNC[C@H]2NC1

conformer  shape                                                    relative energy (kcal/mol)
1          O1-S2-N4-C5 56°; S2-N4-C5-C6 -46°; O1-S2-C10-C11 -171°   0.00
2          O1-S2-N4-C5 -170°; S2-N4-C5-C6 39°; O1-S2-C10-C11 -171°  0.63
3          O1-S2-N4-C5 177°; S2-N4-C5-C6 -49°; O1-S2-C10-C11 -173°  0.69
4          O1-S2-N4-C5 15°; S2-N4-C5-C6 15°; O1-S2-C10-C11 -50°     1.11

O=S(=O)(Nc1coc2ncncc12)c1cnns1

conformer  shape                                                     relative energy (kcal/mol)
1          O1-S2-N4-C5 -52°; S2-N4-C5-C6 -116°; O1-S2-C14-C15 -149°  0.00
2          O1-S2-N4-C5 -173°; S2-N4-C5-C6 -64°; O1-S2-C14-C15 13°    0.11
3          O1-S2-N4-C5 175°; S2-N4-C5-C6 -112°; O1-S2-C14-C15 156°   0.27
4          O1-S2-N4-C5 -55°; S2-N4-C5-C6 74°; O1-S2-C14-C15 22°      0.34